## Computed electron affinities of radicals (gas phase, 298.15 K, from a machine-learned potential, ±0.5 kcal/mol)

radical	anion	electron affinity (kcal/mol)
CC(=O)[CH]OCN(C)C	CC(=O)[CH-]OCN(C)C	31.6
CC(=O)CO[CH]S(C)=O	CC(=O)CO[CH-]S(C)=O	37.3
CC(=O)[CH]OCS	CC(=O)[CH-]OCS	38.6
CC(=O)[CH]OCO	CC(=O)[CH-]OCO	44.6
CC(=O)[CH]OCS(C)=O	CC(=O)[CH-]OCS(C)=O	45.8
[CH2]C(=O)COCN(C)C	[CH2-]C(=O)COCN(C)C	46.8
[CH2]C(=O)COCS	[CH2-]C(=O)COCS	49.2
[CH2]S(=O)COCC(C)=O	[CH2-]S(=O)COCC(C)=O	52.1
[CH2]C(=O)COCS(C)=O	[CH2-]C(=O)COCS(C)=O	57.7
[CH2]C(=O)COCO	[CH2-]C(=O)COCO	59.3
CC(=O)COC[S]	CC(=O)COC[S-]	60.2
CC(=O)COC[O]	CC(=O)COC[O-]	63.1